## Effects of one substituent (calculated, gas phase, 298.15 K, ±0.6 kcal/mol)

### Bond dissociation enthalpy

substituent: molecule, product, bond dissociation enthalpy (kcal/mol)
2-oxopropyl: CC(=O)CCBc1ccc([N+](=O)[O-])cc1, CC(=O)CC[B]c1ccc([N+](=O)[O-])cc1 + [H], 104.7
2-hydroxyethyl: O=[N+]([O-])c1ccc(BCCCO)cc1, O=[N+]([O-])c1ccc([B]CCCO)cc1 + [H], 103.5
nitro: O=[N+]([O-])CBc1ccc([N+](=O)[O-])cc1, O=[N+]([O-])C[B]c1ccc([N+](=O)[O-])cc1 + [H], 105.0
chloro: O=[N+]([O-])c1ccc(BCCl)cc1, O=[N+]([O-])c1ccc([B]CCl)cc1 + [H], 106.4
methylsulfinyl: CS(=O)CBc1ccc([N+](=O)[O-])cc1, CS(=O)C[B]c1ccc([N+](=O)[O-])cc1 + [H], 104.7
dihydroxyboryl: O=[N+]([O-])c1ccc(BCB(O)O)cc1, O=[N+]([O-])c1ccc([B]CB(O)O)cc1 + [H], 103.5

dimethylphosphino: CP(C)COCOCC(F)(F)F, CP(C)CO[CH]OCC(F)(F)F + [H], 98.5
bromo: FC(F)(F)COCOCBr, FC(F)(F)CO[CH]OCBr + [H], 99.3
4-cyanophenyl: N#Cc1ccc(COCOCC(F)(F)F)cc1, N#Cc1ccc(CO[CH]OCC(F)(F)F)cc1 + [H], 97.7
chloromethyl: FC(F)(F)COCOCCCl, FC(F)(F)CO[CH]OCCCl + [H], 98.6
methoxycarbonyl: COC(=O)COCOCC(F)(F)F, COC(=O)CO[CH]OCC(F)(F)F + [H], 100.3
chloro: FC(F)(F)COCOCCl, FC(F)(F)CO[CH]OCCl + [H], 99.4
H: COCOCC(F)(F)F, CO[CH]OCC(F)(F)F + [H], 97.7

### Loss of hydrogen from the alcohol

substituent: molecule, product, reaction enthalpy (kcal/mol)
benzyl: C=CCC(O)CCc1ccccc1, C=CCC(=O)CCc1ccccc1 + [H][H], 15.5
amino: C=CCC(O)CN, C=CCC(=O)CN + [H][H], 16.3
acetoxy: C=CCC(O)COC(C)=O, C=CCC(=O)COC(C)=O + [H][H], 17.3
cyclopropyl: C=CCC(O)CC1CC1, C=CCC(=O)CC1CC1 + [H][H], 15.6
aminomethyl: C=CCC(O)CCN, C=CCC(=O)CCN + [H][H], 14.5
ethyl: C=CCC(O)CCC, C=CCC(=O)CCC + [H][H], 15.2
vinyl: C=CCC(O)CC=C, C=CCC(=O)CC=C + [H][H], 16.4
methyl: C=CCC(O)CC, C=CCC(=O)CC + [H][H], 15.3
bromo: C=CCC(O)CBr, C=CCC(=O)CBr + [H][H], 18.6
hydroperoxy: C=CCC(O)COO, C=CCC(=O)COO + [H][H], 16.1
formyl: C=CCC(O)CC=O, C=CCC(=O)CC=O + [H][H], 18.7
trifluoromethyl: C=CCC(O)CC(F)(F)F, C=CCC(=O)CC(F)(F)F + [H][H], 18.1